Electron affinities of radicals, calculated (isolated molecules, 298.15 K, machine-learned potential, ±0.5 kcal/mol)

radical               anion                  electron affinity (kcal/mol)
[CH2]C(=O)ON=CC1CO1   [CH2-]C(=O)ON=CC1CO1   48.0
[CH2]C(=O)ON=CCF      [CH2-]C(=O)ON=CCF      49.4
[CH2]C(=O)ON=CC(N)=O  [CH2-]C(=O)ON=CC(N)=O  55.9
CC(=O)ON=CC([NH])=O   CC(=O)ON=CC([NH-])=O   81.6